# Calculated geometry (gas phase, Å, at the energy minimum)

## NCC/C(=N/O)C1CC1, C6H12N2O

Rotational constants (GHz): 2.263, 1.142, 0.839

21
NCC/C(=N/O)C1CC1 C6H12N2O
C -0.2154 -0.1660 -1.6249
N 1.4567 0.8502 2.4491
H 1.5370 1.1754 3.4027
H -0.6880 0.8036 2.3702
H 0.4070 -2.2410 -1.1014
C 0.0582 -1.6206 -1.9117
C -0.0043 0.3945 -0.2736
H -0.0165 3.3162 -0.8575
C 0.1376 -0.5276 0.9063
H -0.0266 0.5253 -2.4289
H -1.9033 -1.0300 -2.7785
H 0.4815 -1.8521 -2.8765
C -1.3544 -1.1370 -1.8562
H 1.0503 -1.1144 0.7804
H -0.6976 -1.2338 0.8883
O -0.1048 2.4251 -1.2001
H 0.1177 -0.6203 3.0287
H -1.9492 -1.4195 -1.0008
C 0.1867 0.1537 2.2641
H 1.4671 1.6674 1.8529
N 0.0605 1.6508 -0.0326

## NCC/C(=N\O)C1CC1, C6H12N2O

Rotational constants (GHz): 2.095, 1.297, 0.999

21
NCC/C(=N\O)C1CC1 C6H12N2O
H -0.9017 3.1472 -0.7323
H -1.7416 0.8750 1.3870
H 0.1574 -1.6982 -3.1340
H -0.7827 -1.8967 -0.8486
C 0.3720 -0.8956 -2.4459
H 0.5767 -1.0913 1.7216
O -0.9743 2.4087 -0.1244
H -0.3599 -0.3827 3.0212
H 1.9078 -0.3956 -0.9356
C -0.6911 0.2033 -0.3437
H 0.4812 1.7610 2.3251
C 0.0279 -0.1973 2.0195
H 1.6646 -2.1898 -1.1741
H 0.4216 0.0919 -2.8751
C -1.1603 0.0136 1.0672
H 1.3783 1.0717 1.1789
N 0.9732 0.9073 2.0923
C -0.2230 -0.9993 -1.0745
C 1.2661 -1.1925 -1.2814
H -1.8040 -0.8686 1.1025
N -0.5879 1.3279 -0.9463

## CNC[C@@H](COC)c1nnc(C)[nH]1, C8H16N4O

Rotational constants (GHz): 1.001, 0.504, 0.345

29
CNC[C@@H](COC)c1nnc(C)[nH]1 C8H16N4O
H 1.9444 -1.4739 -0.6888
H -0.0079 4.3821 -2.7192
C -1.7537 -0.9542 0.7292
H -2.6486 -0.8023 0.1214
N -1.4186 2.5191 -1.5995
C -0.6498 0.6753 -0.7560
C -2.7880 -2.6465 1.9506
H 3.2355 0.1460 1.3692
H 1.3662 1.0539 -1.1558
H 4.0426 -0.7910 0.1126
C 0.6727 3.5990 -2.3997
C -0.1200 2.5201 -1.7584
H 1.3953 4.0233 -1.7038
H 0.7738 0.1246 1.4437
O -1.6665 -2.2907 1.1757
N 1.9593 -0.6773 -0.0621
H -3.7133 -2.5436 1.3765
N 0.4109 1.3757 -1.2445
C 3.1658 -0.7509 0.7550
C 0.7504 -0.7310 0.7630
H -0.4447 -1.4336 -0.8634
H -2.8620 -2.0226 2.8464
N -1.7585 1.3386 -0.9558
H -1.8139 -0.2671 1.5828
H 3.1779 -1.6192 1.4230
H 0.7103 -1.6394 1.3728
H -2.6621 -3.6840 2.2458
C -0.5120 -0.6572 -0.0928
H 1.2142 3.2268 -3.2680

## C/C(=C\O)CCl, C4H7ClO

Rotational constants (GHz): 5.946, 1.424, 1.281

13
C/C(=C\O)CCl C4H7ClO
H -1.1415 0.2800 -1.6194
C -0.0082 -0.8387 1.1328
H 0.2497 -0.5539 2.1427
C -0.2680 -0.2920 -1.3060
H 0.8828 1.5077 1.4384
O -0.4145 -2.1323 1.0770
H 0.5531 -0.0246 -1.9726
H 1.3738 1.6988 -0.2570
Cl -0.7321 2.6281 0.1417
H -0.4844 -1.3471 -1.4728
H -0.6647 -2.3466 0.1750
C 0.5667 1.3979 0.4060
C 0.0874 0.0227 0.1142

## O=C(O)Cc1cc(B(O)O)[nH]n1, C5H7BN2O4

Rotational constants (GHz): 2.354, 0.431, 0.371

19
O=C(O)Cc1cc(B(O)O)[nH]n1 C5H7BN2O4
H -4.6535 0.4889 1.0190
O -2.4495 0.4432 1.5458
C 1.4541 -0.2607 -0.0852
H 2.4649 0.6166 2.1871
B 2.8701 -0.3440 0.5378
O -4.2087 0.4519 0.1630
C -2.8857 0.4298 0.4254
O 3.8245 -0.9972 -0.1813
N -0.0997 -0.6987 -1.6637
C -0.6618 0.0342 -0.7001
O 3.2000 0.1922 1.7447
C -2.0903 0.4353 -0.8517
H 4.6718 -1.0106 0.2684
H -2.5765 -0.2125 -1.5778
H -2.1683 1.4514 -1.2483
H 0.0751 0.8899 1.2130
H 1.8006 -1.3887 -1.8376
C 0.2672 0.3356 0.3119
N 1.1657 -0.8563 -1.2704

## O=C[C@@]1(Cl)C[C@]1(O)[N+](=O)[O-], C4H4ClNO4

Rotational constants (GHz): 1.606, 1.104, 0.794

14
O=C[C@@]1(Cl)C[C@]1(O)[N+](=O)[O-] C4H4ClNO4
Cl 0.2625 0.2521 2.3132
H -1.5920 0.6442 -1.4721
C -0.7399 -1.7098 0.7454
C 1.2329 -0.3970 -0.2688
O -0.6377 -2.5763 -0.0811
C 0.0174 0.3947 -0.5275
O 1.0598 2.3463 0.2244
H -1.4644 -1.7592 1.5721
O -0.9615 2.4675 -0.5659
H 2.1145 0.1497 0.0257
C 0.1111 -0.4723 0.7355
N 0.0631 1.8656 -0.2731
H 1.3479 -1.2825 -0.8784
O -0.8138 0.0768 -1.5495